## Bond dissociation enthalpy by substituent (computed, gas phase, 298.15 K, ±0.017 eV)

{"substituent": "hydroxy", "molecule": "OCC#CCF", "product": "O[CH]C#CCF + [H]", "bond_dissociation_enthalpy_ev": 3.602}
{"substituent": "mercapto", "molecule": "FCC#CCS", "product": "FCC#C[CH]S + [H]", "bond_dissociation_enthalpy_ev": 3.605}
{"substituent": "acetyl", "molecule": "CC(=O)CC#CCF", "product": "CC(=O)[CH]C#CCF + [H]", "bond_dissociation_enthalpy_ev": 3.627}
{"substituent": "methoxycarbonyl", "molecule": "COC(=O)CC#CCF", "product": "COC(=O)[CH]C#CCF + [H]", "bond_dissociation_enthalpy_ev": 3.703}
{"substituent": "cyclopropyl", "molecule": "FCC#CCC1CC1", "product": "FCC#C[CH]C1CC1 + [H]", "bond_dissociation_enthalpy_ev": 3.721}
{"substituent": "carbamoyl", "molecule": "NC(=O)CC#CCF", "product": "NC(=O)[CH]C#CCF + [H]", "bond_dissociation_enthalpy_ev": 3.754}
{"substituent": "nitro", "molecule": "O=[N+]([O-])CC#CCF", "product": "O=[N+]([O-])[CH]C#CCF + [H]", "bond_dissociation_enthalpy_ev": 3.781}
{"substituent": "fluoro", "molecule": "FCC#CCF", "product": "F[CH]C#CCF + [H]", "bond_dissociation_enthalpy_ev": 3.822}
{"substituent": "ethyl", "molecule": "CCCC#CCF", "product": "CC[CH]C#CCF + [H]", "bond_dissociation_enthalpy_ev": 3.865}
{"substituent": "isopropyl", "molecule": "CC(C)CC#CCF", "product": "CC(C)[CH]C#CCF + [H]", "bond_dissociation_enthalpy_ev": 3.878}
{"substituent": "H", "molecule": "CC#CCF", "product": "[CH2]C#CCF + [H]", "bond_dissociation_enthalpy_ev": 3.965}
{"substituent": "trifluoromethyl", "molecule": "FCC#CCC(F)(F)F", "product": "FCC#C[CH]C(F)(F)F + [H]", "bond_dissociation_enthalpy_ev": 4.000}